Distorted molecules: calculated positions (Å), relaxed positions (Å), forces (kJ/mol/Å, ±0.9) and work on the way back, half of force times distance (kJ/mol); atoms in the order of the SMILES, hydrogens last

CC#C[C@@H](Br)CCC(F)(F)F

Positions:
C1 -0.202 -1.544 -3.238
C2 0.061 -0.492 -2.263
C3 0.278 0.393 -1.472
C4 0.517 1.424 -0.481
Br5 -0.108 3.156 -1.167
C6 -0.171 1.150 0.850
C7 0.353 -0.140 1.469
C8 -0.399 -0.214 2.680
F9 0.177 -1.570 3.322
F10 -1.627 -0.593 2.662
F11 -0.103 0.535 3.683
H12 -1.004 -1.246 -3.910
H13 0.686 -1.746 -3.834
H14 -0.500 -2.465 -2.741
H15 1.585 1.574 -0.338
H16 -1.245 1.079 0.684
H17 0.012 1.991 1.518
H18 0.168 -0.987 0.813
H19 1.426 -0.080 1.653

Relaxed positions:
C1 -0.202 -1.544 -3.238
C2 0.061 -0.492 -2.263
C3 0.278 0.393 -1.472
C4 0.517 1.424 -0.481
Br5 -0.108 3.156 -1.167
C6 -0.171 1.150 0.850
C7 0.353 -0.140 1.469
C8 -0.303 -0.441 2.787
F9 0.177 -1.570 3.322
F10 -1.627 -0.593 2.662
F11 -0.103 0.535 3.683
H12 -1.004 -1.246 -3.910
H13 0.686 -1.746 -3.834
H14 -0.500 -2.465 -2.741
H15 1.585 1.574 -0.338
H16 -1.245 1.079 0.684
H17 0.012 1.991 1.518
H18 0.168 -0.987 0.813
H19 1.426 -0.080 1.653

Forces:
C1 0.2 0.4 -3.1
C2 -0.3 -0.7 0.5
C3 -1.1 0.4 4.5
C4 -5.3 11.6 -7.2
Br5 0.1 1.7 -1.8
C6 33.0 44.1 -93.3
C7 17.0 147.4 -185.8
C8 233.3 -697.8 422.1
F9 -36.7 155.8 -117.7
F10 -146.3 132.9 -71.5
F11 -49.8 203.8 -7.4
H12 0.3 0.2 0.6
H13 -0.4 0.1 1.0
H14 0.3 -0.5 1.0
H15 -0.9 0.1 2.2
H16 -2.2 0.4 -3.6
H17 1.7 1.9 -2.6
H18 -21.4 -1.4 29.7
H19 -21.8 -0.4 32.3

Work:
C1 0.0
C2 0.0
C3 0.0
C4 0.0
Br5 0.0
C6 0.0
C7 0.0
C8 113.0
F9 0.0
F10 0.0
F11 0.0
H12 0.0
H13 0.0
H14 0.0
H15 0.0
H16 0.0
H17 0.0
H18 0.0
H19 0.0

Sum of the work: 113.0 kJ/mol. Energy above the relaxed shape: 132.9 kJ/mol

Fc1ccc([C@@H]2C[C@H]2Cc2ccccc2)cc1

Positions:
F1 2.349 -2.692 4.004
C2 1.758 -2.395 2.872
C3 1.175 -1.182 2.714
C4 0.567 -0.845 1.517
C5 0.596 -1.795 0.434
C6 -0.047 -1.381 -0.849
C7 0.629 -1.675 -2.141
C8 0.487 -0.227 -1.617
C9 -0.493 0.725 -2.315
C10 -0.924 1.691 -1.252
C11 -0.138 2.825 -0.943
C12 -0.569 3.656 0.112
C13 -1.739 3.439 0.791
C14 -2.536 2.368 0.458
C15 -2.148 1.533 -0.590
C16 1.209 -2.965 0.622
C17 1.819 -3.317 1.840
H18 1.138 -0.477 3.521
H19 0.113 0.128 1.323
H20 -1.140 -1.489 -0.893
H21 1.603 -2.123 -2.169
H22 0.029 -1.970 -3.005
H23 1.384 0.155 -1.273
H24 -1.327 0.207 -2.716
H25 0.014 1.248 -3.129
H26 0.777 3.004 -1.493
H27 0.100 4.532 0.370
H28 -2.010 4.127 1.597
H29 -3.439 2.204 1.028
H30 -2.777 0.659 -0.773
H31 1.232 -3.691 -0.171
H32 2.268 -4.248 2.049

Relaxed positions:
F1 2.335 -2.705 4.042
C2 1.760 -2.398 2.865
C3 1.155 -1.161 2.721
C4 0.575 -0.849 1.499
C5 0.594 -1.757 0.438
C6 -0.054 -1.393 -0.853
C7 0.622 -1.660 -2.173
C8 0.491 -0.253 -1.663
C9 -0.467 0.732 -2.290
C10 -0.943 1.718 -1.258
C11 -0.156 2.818 -0.917
C12 -0.538 3.678 0.106
C13 -1.720 3.450 0.806
C14 -2.517 2.362 0.468
C15 -2.129 1.504 -0.556
C16 1.208 -2.993 0.625
C17 1.800 -3.324 1.841
H18 1.152 -0.467 3.548
H19 0.105 0.118 1.359
H20 -1.134 -1.480 -0.861
H21 1.602 -2.115 -2.150
H22 0.000 -1.956 -3.005
H23 1.399 0.188 -1.269
H24 -1.317 0.188 -2.708
H25 0.021 1.254 -3.115
H26 0.765 2.999 -1.455
H27 0.085 4.525 0.358
H28 -2.018 4.117 1.601
H29 -3.439 2.181 1.002
H30 -2.755 0.658 -0.814
H31 1.229 -3.705 -0.189
H32 2.285 -4.276 1.998

Forces:
F1 51.3 -26.3 136.3
C2 34.6 -115.8 -147.9
C3 -111.7 172.8 -16.9
C4 23.4 -105.9 -121.0
C5 -117.5 335.6 73.5
C6 -61.4 -66.6 27.6
C7 -30.0 52.3 -77.5
C8 -155.1 -156.9 -186.4
C9 153.2 33.5 117.2
C10 -50.9 123.8 -38.1
C11 -109.7 -62.4 76.3
C12 234.7 120.3 -90.7
C13 -16.4 66.9 84.3
C14 -8.4 -17.7 -25.7
C15 -4.0 -64.2 63.3
C16 117.8 -244.9 53.0
C17 -83.0 129.8 12.5
H18 17.1 11.8 35.1
H19 9.3 -22.7 30.3
H20 42.6 7.1 19.6
H21 30.3 -1.9 30.3
H22 0.6 21.6 35.1
H23 142.0 97.6 64.5
H24 -68.6 -62.7 -30.8
H25 -2.6 -2.6 1.6
H26 2.5 10.6 12.3
H27 -98.0 -103.5 -22.0
H28 0.5 -33.4 -26.9
H29 -10.7 -17.4 -19.4
H30 22.4 21.9 -27.8
H31 1.9 -13.1 -26.5
H32 43.9 -87.5 -15.3

Work:
F1 2.4
C2 0.7
C3 2.9
C4 1.4
C5 6.6
C6 0.6
C7 1.7
C8 6.0
C9 3.6
C10 2.3
C11 2.2
C12 5.2
C13 0.8
C14 -0.2
C15 2.0
C16 3.4
C17 0.3
H18 0.7
H19 0.6
H20 0.5
H21 0.3
H22 0.1
H23 2.8
H24 0.1
H25 0.0
H26 0.2
H27 1.2
H28 0.1
H29 0.5
H30 0.8
H31 0.3
H32 2.0

Sum of the work: 52.3 kJ/mol. Energy above the relaxed shape: 51.6 kJ/mol

C=C[C@@H](O)C[C@@H](C=C)Oc1ccccc1

Positions:
C1 0.997 -3.013 0.279
C2 1.997 -2.224 -0.103
C3 2.025 -1.444 -1.390
O4 0.904 -1.697 -2.211
C5 2.207 0.055 -1.121
C6 1.184 0.646 -0.158
C7 1.469 2.097 0.098
C8 0.599 2.796 -0.334
O9 -0.104 0.442 -0.741
C10 -1.199 0.404 0.080
C11 -2.386 0.004 -0.534
C12 -3.555 -0.077 0.208
C13 -3.551 0.240 1.564
C14 -2.367 0.645 2.163
C15 -1.185 0.735 1.430
H16 1.031 -3.542 1.221
H17 0.132 -3.150 -0.353
H18 2.868 -2.105 0.535
H19 2.892 -1.777 -1.967
H20 0.202 -1.121 -1.896
H21 2.157 0.593 -2.070
H22 3.199 0.226 -0.697
H23 1.229 0.087 0.782
H24 2.406 2.296 0.605
H25 0.961 4.127 -0.075
H26 -0.256 2.924 -0.778
H27 -2.374 -0.242 -1.586
H28 -4.468 -0.391 -0.275
H29 -4.461 0.176 2.143
H30 -2.352 0.904 3.213
H31 -0.282 1.079 1.910

Relaxed positions:
C1 0.997 -3.013 0.279
C2 1.997 -2.224 -0.103
C3 2.025 -1.444 -1.390
O4 0.904 -1.697 -2.211
C5 2.207 0.055 -1.121
C6 1.184 0.646 -0.158
C7 1.469 2.097 0.098
C8 0.682 3.103 -0.274
O9 -0.104 0.442 -0.741
C10 -1.199 0.404 0.080
C11 -2.386 0.004 -0.534
C12 -3.555 -0.077 0.208
C13 -3.551 0.240 1.564
C14 -2.367 0.645 2.163
C15 -1.185 0.735 1.430
H16 1.031 -3.542 1.221
H17 0.132 -3.150 -0.353
H18 2.868 -2.105 0.535
H19 2.892 -1.777 -1.967
H20 0.202 -1.121 -1.896
H21 2.157 0.593 -2.070
H22 3.199 0.226 -0.697
H23 1.229 0.087 0.782
H24 2.406 2.296 0.605
H25 0.961 4.127 -0.075
H26 -0.256 2.924 -0.778
H27 -2.374 -0.242 -1.586
H28 -4.468 -0.391 -0.275
H29 -4.461 0.176 2.143
H30 -2.352 0.904 3.213
H31 -0.282 1.079 1.910

Forces:
C1 0.1 -1.8 2.9
C2 -0.4 -0.5 -0.8
C3 6.6 -0.5 -3.7
O4 3.5 -1.8 -1.3
C5 -12.4 -7.9 1.5
C6 80.5 -128.3 34.4
C7 541.7 -775.2 248.2
C8 -49.7 1295.4 32.4
O9 9.2 -3.8 5.5
C10 -4.1 -2.8 -0.3
C11 -2.3 0.3 3.4
C12 4.2 0.9 0.7
C13 -0.7 0.0 -1.0
C14 -2.8 0.0 3.5
C15 3.4 0.2 -1.9
H16 0.2 1.1 -2.5
H17 -0.9 0.0 -0.3
H18 0.7 0.1 0.7
H19 -1.5 -1.0 0.2
H20 -3.1 1.9 1.2
H21 0.5 -0.1 -0.5
H22 2.2 0.6 1.7
H23 -4.0 -10.6 -1.7
H24 -26.1 41.6 -12.0
H25 -114.4 -328.4 -77.2
H26 -428.5 -76.9 -229.7
H27 0.5 -0.2 -1.3
H28 -1.8 -0.4 -0.4
H29 1.0 0.1 -0.7
H30 0.1 -0.4 -1.1
H31 -1.6 -1.5 0.1

Work:
C1 0.0
C2 0.0
C3 0.0
O4 0.0
C5 0.0
C6 0.0
C7 0.0
C8 197.8
O9 0.0
C10 0.0
C11 0.0
C12 0.0
C13 0.0
C14 0.0
C15 0.0
H16 0.0
H17 0.0
H18 0.0
H19 0.0
H20 0.0
H21 0.0
H22 0.0
H23 0.0
H24 0.0
H25 0.0
H26 0.0
H27 0.0
H28 0.0
H29 0.0
H30 0.0
H31 0.0

Sum of the work: 197.8 kJ/mol. Energy above the relaxed shape: 245.7 kJ/mol

CC(=O)OCCC#N

Positions:
C1 0.352 0.239 2.480
C2 0.737 -0.030 1.059
O3 1.508 -0.874 0.681
O4 0.088 0.804 0.217
C5 0.369 0.613 -1.169
C6 -0.430 -0.420 -1.829
C7 -1.811 -0.490 -1.573
N8 -2.955 -0.396 -1.442
H9 -0.702 0.005 2.613
H10 0.955 -0.375 3.138
H11 0.488 1.293 2.707
H12 0.032 1.525 -1.652
H13 1.439 0.484 -1.313
H14 -0.128 -0.697 -2.789
H15 -0.015 -1.501 -1.226

Relaxed positions:
C1 0.352 0.239 2.480
C2 0.737 -0.030 1.059
O3 1.508 -0.874 0.681
O4 0.088 0.804 0.217
C5 0.369 0.613 -1.169
C6 -0.361 -0.600 -1.729
C7 -1.811 -0.490 -1.573
N8 -2.955 -0.396 -1.442
H9 -0.702 0.005 2.613
H10 0.955 -0.375 3.138
H11 0.488 1.293 2.707
H12 0.032 1.525 -1.652
H13 1.439 0.484 -1.313
H14 -0.128 -0.697 -2.789
H15 -0.015 -1.501 -1.226

Forces:
C1 -1.5 3.6 -1.4
C2 0.7 -9.5 -0.2
O3 1.1 1.4 0.4
O4 -15.3 -21.0 -15.1
C5 13.7 209.2 -19.8
C6 222.5 -573.9 348.8
C7 -154.6 100.8 -36.4
N8 -13.3 -26.9 19.6
H9 1.0 0.3 -0.5
H10 1.2 -1.2 0.8
H11 -0.3 -1.1 0.2
H12 41.6 60.5 29.5
H13 -11.8 -18.4 -9.4
H14 18.3 25.7 -166.8
H15 -103.4 250.4 -149.8

Work:
C1 0.0
C2 0.0
O3 0.0
O4 0.0
C5 0.0
C6 76.8
C7 0.0
N8 0.0
H9 0.0
H10 0.0
H11 0.0
H12 0.0
H13 0.0
H14 0.0
H15 0.0

Sum of the work: 76.8 kJ/mol. Energy above the relaxed shape: 91.1 kJ/mol